Calculated isomers of C11H11F2NO4S (gas phase, 298.15 K, ±1.2 kJ/mol)

{"isomer": "COc1c(C(F)F)ccnc1[C@@](O)(C(=O)O)[C@H]1CS1", "relative_enthalpy_kj_per_mol": 0.0}
{"isomer": "COc1c(C(F)F)ccnc1[C@@](O)(C(=O)O)[C@@H]1CS1", "relative_enthalpy_kj_per_mol": 0.4}